Proton affinities (computed, isolated molecules, 298.15 K, from a machine-learned potential, ±2 kJ/mol)

CC(=O)OC=CC=N:

ion formed,atom,proton affinity (kJ/mol)
CC(=O)OC=CC=[NH2+],N,955.3

CC(=O)OC=CC=NF:

ion formed,atom,proton affinity (kJ/mol)
CC(=O)OC=CC=[NH+]F,N,851.5
CC(=[OH+])OC=CC=NF,O,792.6

CC(C)(C)C=CC=N:

ion formed,atom,proton affinity (kJ/mol)
CC(C)(C)C=CC=[NH2+],N,952.1

CC(C)C=CC=N[Si](C)(C)C:

ion formed,atom,proton affinity (kJ/mol)
CC(C)C=CC=[NH+][Si](C)(C)C,N,1003.4

CC(C)N=CC=CC(F)F:

ion formed,atom,proton affinity (kJ/mol)
CC(C)[NH+]=CC=CC(F)F,N,931.1

CC(C)N=CC=CP(C)C:

ion formed,atom,proton affinity (kJ/mol)
CC(C)[NH+]=CC=CP(C)C,N,981.2
CC(C)N=CC=C[PH+](C)C,P,953.5

CCC=CC=N:

ion formed,atom,proton affinity (kJ/mol)
CCC=CC=[NH2+],N,947.8